Conformers of O=S(=O)(O)CO, calculated (isolated molecules, atoms numbered as in the SMILES, hydrogens last, ±0.4 kJ/mol)

| conformer | shape | relative energy (kJ/mol) |
| --- | --- | --- |
| 1 | O1-S2-O4-H7 29°; O1-S2-C5-O6 -48°; S2-C5-O6-H10 63° | 0.0 |
| 2 | O1-S2-O4-H7 -147°; O1-S2-C5-O6 -46°; S2-C5-O6-H10 53° | 4.9 |
| 3 | O1-S2-O4-H7 -139°; O1-S2-C5-O6 -167°; S2-C5-O6-H10 77° | 9.2 |
| 4 | O1-S2-O4-H7 -136°; O1-S2-C5-O6 54°; S2-C5-O6-H10 -59° | 9.3 |
| 5 | O1-S2-O4-H7 11°; O1-S2-C5-O6 60°; S2-C5-O6-H10 -60° | 11.4 |